## Calculated reaction enthalpies from bond strengths (gas phase, 298.15 K, bond dissociation enthalpies in kcal/mol, ±0.7 kcal/mol)

CC(C)(C)CC=CC(=O)CCc1ccccc1 + hydrogen sulfide, S -> thiophenol, Sc1ccccc1 + CCC(=O)C=CCC(C)(C)C
Broken: C-C in CC(C)(C)CC=CC(=O)CCc1ccccc1 104.4, S-H in hydrogen sulfide, S 90.9
Formed: C-S in thiophenol, Sc1ccccc1 87.6, C-H in CCC(=O)C=CCC(C)(C)C 101.7
ΔH = 195.3 - 189.3 = 6.0 kcal/mol